# Heats of reaction (computed, gas phase, 298.15 K, ±0.9 kcal/mol)

reaction	ΔH (kcal/mol)	Gibbs energy of reaction (kcal/mol)
CS(=O)(=O)c1cc(C#N)oc1-c1ccccc1 + methane, C ⇌ hydrogen cyanide, C#N + Cc1cc(S(C)(=O)=O)c(-c2ccccc2)o1	1.9	1.3
CS(=O)(=O)c1cc(C#N)oc1-c1ccccc1 + chlorine, ClCl ⇌ N#Cc1cc(S(=O)(=O)CCl)c(-c2ccccc2)o1 + hydrogen chloride, Cl	-22.8	-21.9